## Geometry, calculated (gas phase, Å, at the energy minimum)

### CCOc1cccc2cccc(CNc3ncc(NN)[nH]3)c12, C16H19N5O

41
C16H19N5O
H 4.4691 1.6645 -2.8734
C 2.5215 1.5098 -1.9705
O 0.3676 1.1208 -0.9747
N -2.7440 -0.6542 1.5474
H 4.9082 -0.7661 -2.7789
C 1.1648 -3.0185 -0.7955
H -0.9641 2.5877 -0.7742
C 0.8346 -1.6818 -0.8210
H -1.0579 -0.6636 -0.9547
C 1.5613 0.6771 -1.4428
H 0.3768 2.9983 -1.8459
C 3.9797 -0.3542 -2.4085
C -1.5282 -0.0462 1.5258
N -0.3903 -0.6819 1.0610
H 2.3567 2.5743 -2.0119
C 0.1143 2.5252 -0.8980
C -0.5166 -1.3101 -0.2624
H -3.2230 2.2484 2.8991
N -4.9835 -0.1130 2.2871
N -5.3021 -0.7838 3.5194
H 2.6068 -4.5602 -1.2493
H 0.4434 2.7141 1.2050
H -4.6371 -0.5020 4.2334
C -3.6344 0.2345 2.1329
H 4.2467 -2.9685 -2.1958
C 3.0158 -1.2361 -1.8592
H -1.0840 -2.2348 -0.1464
N -1.5746 1.1626 2.0351
H -2.9767 -1.5649 1.1968
H 1.8895 3.0534 0.2274
C 3.7346 0.9877 -2.4603
H 0.4523 -3.7185 -0.3797
H -5.1760 -1.7744 3.3642
C 0.8086 3.1659 0.2845
C 3.2969 -2.6231 -1.8099
C 2.3909 -3.5020 -1.2874
H 0.3552 -0.0005 1.0567
C 1.7751 -0.7414 -1.3616
H 0.5761 4.2305 0.3084
H -5.5645 0.7092 2.2408
C -2.8895 1.3355 2.4366

Rotational constants (GHz): 0.555, 0.159, 0.128

### CCOc1cccc2ccccc12, C12H12O

25
C12H12O
H -1.8286 -0.2803 3.2968
C 0.3600 -0.3634 0.6619
H 0.4080 0.1440 -4.1007
H 2.5461 -2.1577 3.3200
C -0.6847 1.0981 -2.5195
H 0.2841 -1.3894 3.9148
H 2.0378 -0.6454 -0.6593
O 0.0972 0.4542 -1.5239
C 0.1417 1.1487 -3.7797
C -2.2124 0.5117 1.3528
H -2.3541 1.2296 -0.6756
C -0.4647 0.2982 -0.2979
H -0.9495 2.1035 -2.1822
C 0.6724 -1.2292 2.9175
C 1.9323 -1.6569 2.5846
C -1.7250 0.7271 0.0419
H -3.2060 0.8586 1.5998
H -0.4254 1.6292 -4.5753
C 1.6624 -0.8115 0.3390
H 3.4266 -1.7835 1.0292
C -0.1467 -0.5713 1.9682
H -1.6085 0.5355 -2.6773
C 2.4321 -1.4448 1.2827
H 1.0560 1.7146 -3.6139
C -1.4514 -0.1196 2.2962

Rotational constants (GHz): 1.419, 0.596, 0.422